**Isomers (computed, gas phase, 298.15 K)**

C7H12ClO2P (±0.2 kcal/mol)

isomer: enthalpy above the lowest of these (kcal/mol)
CP(C)C(=O)/C=C/[C@H](O)CCl: 0.0
CP(C)C(=O)/C=C\[C@H](O)CCl: 0.2

C10H9N3OS (±0.7 kcal/mol)

C(=C\c1ccccc1)/CSc1nnno1: 74.2
Cc1nc(C(=O)Nc2ccccc2)ns1: 0.0
O=C(Nc1ccccc1)Nc1cncs1: 5.0
O=C(Nc1ccccc1)Nc1ccns1: 3.5

C8H13NO (±0.2 kcal/mol)

NC(=O)[C@H]1C[C@@H]1C1CCC1: 0.0
NC(=O)[C@H]1C[C@H]1C1CCC1: 1.1